## Interaction energies (computed, isolated molecules, molecules kept rigid in the shapes that they have in contact, zero with the same shapes far apart, ±0.1 kcal/mol)

### C#C/C=C/CO and C#C (acetylene), H···C

distance (Å): interaction energy (kcal/mol)
2.05: -2.0
2.25: -3.9
2.45: -4.3
2.65: -4.1
2.85: -3.6
3.15: -2.8
3.45: -2.1
3.95: -1.2
4.45: -0.8
5.45: -0.3
6.45: -0.2
8.45: 0.0

### OO (hydrogen peroxide) and CSSC (dimethyl disulfide), H···S

1.95: -2.7
2.15: -5.4
2.35: -6.0
2.55: -5.6
2.75: -4.9
3.05: -3.7
3.35: -2.7
3.85: -1.6
4.35: -0.9
5.35: -0.4
6.35: -0.2
8.35: 0.0

### N#C[C@@H]1C=CC1 and c1ccccc1 (benzene), C···C

3.10: -2.5
3.30: -4.3
3.50: -4.7
3.70: -4.4
3.90: -3.9
4.20: -3.0
4.50: -2.3
5.00: -1.4
5.50: -0.8
6.50: -0.3
7.50: -0.1
9.50: 0.0

### [NH4+] (ammonium) and CSSC (dimethyl disulfide), H···S

1.80: -14.3
2.00: -20.2
2.20: -21.6
2.40: -20.8
2.60: -19.0
2.90: -16.0
3.20: -13.3
3.70: -9.7
4.20: -7.3
5.20: -4.5
6.20: -2.9
8.20: -1.6

### [SiH3]C(Cl)Cl and Fc1ccccc1 (fluorobenzene), Si···C

3.33: -2.4
3.53: -4.7
3.73: -5.2
3.93: -4.9
4.13: -4.3
4.43: -3.3
4.73: -2.5
5.23: -1.5
5.73: -0.9
6.73: -0.4
7.73: -0.2
9.73: -0.1

### C[C@@H](N)CF and CC#N (acetonitrile), N···C

3.09: -2.7
3.29: -4.6
3.49: -5.0
3.69: -4.8
3.89: -4.2
4.19: -3.4
4.49: -2.6
4.99: -1.7
5.49: -1.1
6.49: -0.6
7.49: -0.3
9.49: -0.1